**Electron affinities of radicals, computed (isolated molecules, 298.15 K, from a machine-learned potential, ±0.02 eV)**

radical: anion; electron affinity (eV)
NS(=O)(=O)[CH]O: NS(=O)(=O)[CH-]O; 1.614
NS(=O)(=O)[CH]Cc1ccccc1: NS(=O)(=O)[CH-]Cc1ccccc1; 2.091
NS(=O)(=O)[CH]CCO: NS(=O)(=O)[CH-]CCO; 2.160
NS(=O)(=O)[CH]Oc1ccccc1: NS(=O)(=O)[CH-]Oc1ccccc1; 2.169
NS(=O)(=O)[CH]C1CO1: NS(=O)(=O)[CH-]C1CO1; 2.309
NS(=O)(=O)[CH]CO: NS(=O)(=O)[CH-]CO; 2.366
NS(=O)(=O)[CH]OC(F)(F)F: NS(=O)(=O)[CH-]OC(F)(F)F; 2.548
NS(=O)(=O)[CH]CC(=O)O: NS(=O)(=O)[CH-]CC(=O)O; 2.604
NS(=O)(=O)C[CH]C(=O)O: NS(=O)(=O)C[CH-]C(=O)O; 2.814
[NH]S(=O)(=O)CCc1ccccc1: [NH-]S(=O)(=O)CCc1ccccc1; 3.313
NS(=O)(=O)C[O]: NS(=O)(=O)C[O-]; 3.332
[NH]S(=O)(=O)CC1CO1: [NH-]S(=O)(=O)CC1CO1; 3.446
[NH]S(=O)(=O)CO: [NH-]S(=O)(=O)CO; 3.556
[NH]S(=O)(=O)CCO: [NH-]S(=O)(=O)CCO; 3.560
[NH]S(=O)(=O)CCCO: [NH-]S(=O)(=O)CCCO; 3.601
[NH]S(=O)(=O)COc1ccccc1: [NH-]S(=O)(=O)COc1ccccc1; 3.643
[NH]S(=O)(=O)COC(F)(F)F: [NH-]S(=O)(=O)COC(F)(F)F; 3.815
[NH]S(=O)(=O)CCC(=O)O: [NH-]S(=O)(=O)CCC(=O)O; 4.028
NS(=O)(=O)CCC([O])=O: NS(=O)(=O)CCC(=O)[O-]; 4.297